## Conformers, calculated (gas phase, atoms numbered as in the SMILES, hydrogens last, machine-learned potential, ±0.004 eV)

### N=C(Cc1ccco1)OCCO

conformer: shape, ΔE (eV)
1: N1-C2-C3-C4 9°; C2-C3-C4-C5 -98°; N1-C2-O9-C10 7°; C2-O9-C10-C11 -72°; O9-C10-C11-O12 96°; hydrogen bond O12-H···N1 1.91 Å, 0.000
2: N1-C2-C3-C4 -11°; C2-C3-C4-C5 101°; N1-C2-O9-C10 1°; C2-O9-C10-C11 179°; O9-C10-C11-O12 -62°, 0.061
3: N1-C2-C3-C4 85°; C2-C3-C4-C5 -13°; N1-C2-O9-C10 3°; C2-O9-C10-C11 -73°; O9-C10-C11-O12 95°; hydrogen bond O12-H···N1 1.92 Å, 0.085
4: N1-C2-C3-C4 105°; C2-C3-C4-C5 96°; N1-C2-O9-C10 -11°; C2-O9-C10-C11 -80°; O9-C10-C11-O12 -58°, 0.098
5: N1-C2-C3-C4 99°; C2-C3-C4-C5 -14°; N1-C2-O9-C10 -1°; C2-O9-C10-C11 -179°; O9-C10-C11-O12 -63°, 0.136

### N=C(Cc1ccco1)OCCc1ccccc1

1: N1-C2-C3-C4 11°; C2-C3-C4-C5 -100°; N1-C2-O9-C10 1°; C2-O9-C10-C11 176°; O9-C10-C11-C12 -65°, 0.000
2: N1-C2-C3-C4 -6°; C2-C3-C4-C5 101°; N1-C2-O9-C10 -3°; C2-O9-C10-C11 -172°; O9-C10-C11-C12 64°, 0.001
3: N1-C2-C3-C4 7°; C2-C3-C4-C5 -99°; N1-C2-O9-C10 -1°; C2-O9-C10-C11 -177°; O9-C10-C11-C12 65°, 0.003
4: N1-C2-C3-C4 110°; C2-C3-C4-C5 1°; N1-C2-O9-C10 -5°; C2-O9-C10-C11 -165°; O9-C10-C11-C12 62°, 0.004
5: N1-C2-C3-C4 5°; C2-C3-C4-C5 -97°; N1-C2-O9-C10 0°; C2-O9-C10-C11 179°; O9-C10-C11-C12 -180°, 0.006

### N=C(Cc1ccco1)OCc1ccc(F)cc1

1: N1-C2-C3-C4 -12°; C2-C3-C4-C5 98°; N1-C2-O9-C10 -4°; C2-O9-C10-C11 -85°; O9-C10-C11-C12 -81°, 0.000
2: N1-C2-C3-C4 9°; C2-C3-C4-C5 -99°; N1-C2-O9-C10 -3°; C2-O9-C10-C11 -84°; O9-C10-C11-C12 101°, 0.003
3: N1-C2-C3-C4 11°; C2-C3-C4-C5 -99°; N1-C2-O9-C10 0°; C2-O9-C10-C11 -180°; O9-C10-C11-C12 -95°, 0.018
4: N1-C2-C3-C4 99°; C2-C3-C4-C5 -13°; N1-C2-O9-C10 -10°; C2-O9-C10-C11 -78°; O9-C10-C11-C12 -68°, 0.029
5: N1-C2-C3-C4 -110°; C2-C3-C4-C5 -107°; N1-C2-O9-C10 4°; C2-O9-C10-C11 178°; O9-C10-C11-C12 -49°, 0.065

### N=C(Cc1cccs1)OC[C@H]1CO1

1: N1-C2-C3-C4 -3°; C2-C3-C4-C5 98°; N1-C2-O9-C10 2°; C2-O9-C10-C11 -79°; O9-C10-C11-C12 -148°, 0.000
2: N1-C2-C3-C4 4°; C2-C3-C4-C5 -93°; N1-C2-O9-C10 0°; C2-O9-C10-C11 -79°; O9-C10-C11-C12 -145°, 0.000
3: N1-C2-C3-C4 6°; C2-C3-C4-C5 -88°; N1-C2-O9-C10 2°; C2-O9-C10-C11 180°; O9-C10-C11-C12 -150°, 0.002
4: N1-C2-C3-C4 4°; C2-C3-C4-C5 -98°; N1-C2-O9-C10 1°; C2-O9-C10-C11 180°; O9-C10-C11-C12 -152°, 0.002
5: N1-C2-C3-C4 -4°; C2-C3-C4-C5 97°; N1-C2-O9-C10 1°; C2-O9-C10-C11 179°; O9-C10-C11-C12 96°, 0.025

### N=C(Cc1cccs1)OCCF

1: N1-C2-C3-C4 -6°; C2-C3-C4-C5 94°; N1-C2-O9-C10 0°; C2-O9-C10-C11 -80°; O9-C10-C11-F12 -67°, 0.000
2: N1-C2-C3-C4 5°; C2-C3-C4-C5 -92°; N1-C2-O9-C10 -1°; C2-O9-C10-C11 -178°; O9-C10-C11-F12 71°, 0.010
3: N1-C2-C3-C4 1°; C2-C3-C4-C5 -100°; N1-C2-O9-C10 -2°; C2-O9-C10-C11 179°; O9-C10-C11-F12 70°, 0.011
4: N1-C2-C3-C4 104°; C2-C3-C4-C5 -118°; N1-C2-O9-C10 -3°; C2-O9-C10-C11 -175°; O9-C10-C11-F12 -70°, 0.070

### N=C(Cc1cccs1)OCF

1: N1-C2-C3-C4 -4°; C2-C3-C4-C5 93°; N1-C2-O9-C10 -5°; C2-O9-C10-F11 -82°, 0.000
2: N1-C2-C3-C4 5°; C2-C3-C4-C5 -90°; N1-C2-O9-C10 0°; C2-O9-C10-F11 180°, 0.038
3: N1-C2-C3-C4 105°; C2-C3-C4-C5 -12°; N1-C2-O9-C10 -7°; C2-O9-C10-F11 -80°, 0.090
4: N1-C2-C3-C4 115°; C2-C3-C4-C5 -62°; N1-C2-O9-C10 -5°; C2-O9-C10-F11 -81°, 0.108